## Conformers, computed (isolated molecules, atoms numbered as in the SMILES, hydrogens last, machine-learned potential, ±0.004 eV)

### O=S(=O)(NC1CCCC1)[C@@H]1Cc2nc[nH]c2C[C@H]1Cl

conformer: shape, ΔE (eV)
- 1: O1-S2-N4-C5 153°; S2-N4-C5-C6 161°; O1-S2-C10-C11 173°, 0.000
- 2: O1-S2-N4-C5 -6°; S2-N4-C5-C6 -159°; O1-S2-C10-C11 56°, 0.051
- 3: O1-S2-N4-C5 150°; S2-N4-C5-C6 160°; O1-S2-C10-C11 46°, 0.066
- 4: O1-S2-N4-C5 -137°; S2-N4-C5-C6 79°; O1-S2-C10-C11 -173°, 0.077
- 5: O1-S2-N4-C5 -139°; S2-N4-C5-C6 84°; O1-S2-C10-C11 -172°, 0.079

### O=S(=O)(NC1CCCC1)[C@@H]1NCC[C@H]2COC[C@@H]21

- 1: O1-S2-N4-C5 -5°; S2-N4-C5-C6 78°; O1-S2-C10-N11 65°; S2 on C10 axial; C15 on C14 equatorial; C17 on C18 equatorial, 0.000
- 2: O1-S2-N4-C5 -128°; S2-N4-C5-C6 155°; O1-S2-C10-N11 -167°; S2 on C10 axial; C15 on C14 equatorial; C17 on C18 equatorial, 0.005
- 3: O1-S2-N4-C5 41°; S2-N4-C5-C6 -89°; O1-S2-C10-N11 -165°; S2 on C10 axial; C15 on C14 equatorial; C17 on C18 equatorial, 0.055
- 4: O1-S2-N4-C5 137°; S2-N4-C5-C6 -67°; O1-S2-C10-N11 63°; S2 on C10 axial; C15 on C14 equatorial; C17 on C18 equatorial, 0.057
- 5: O1-S2-N4-C5 105°; S2-N4-C5-C6 87°; O1-S2-C10-N11 -164°; S2 on C10 axial; C15 on C14 equatorial; C17 on C18 equatorial, 0.081

### O=S(=O)(NC1CCCC1)c1ccc2ccccc2c1

- 1: O1-S2-N4-C5 56°; S2-N4-C5-C6 -80°; O1-S2-C10-C11 166°, 0.000
- 2: O1-S2-N4-C5 53°; S2-N4-C5-C6 -150°; O1-S2-C10-C11 171°, 0.001
- 3: O1-S2-N4-C5 160°; S2-N4-C5-C6 158°; O1-S2-C10-C11 43°, 0.032
- 4: O1-S2-N4-C5 172°; S2-N4-C5-C6 -171°; O1-S2-C10-C11 159°, 0.040
- 5: O1-S2-N4-C5 160°; S2-N4-C5-C6 163°; O1-S2-C10-C11 42°, 0.040

### O=S(=O)(NC1CCCC1)c1nnsc1F

- 1: O1-S2-N4-C5 49°; S2-N4-C5-C6 -89°; O1-S2-C10-N11 -157°, 0.000
- 2: O1-S2-N4-C5 -176°; S2-N4-C5-C6 160°; O1-S2-C10-N11 -66°, 0.001
- 3: O1-S2-N4-C5 -42°; S2-N4-C5-C6 160°; O1-S2-C10-N11 162°, 0.001
- 4: O1-S2-N4-C5 -2°; S2-N4-C5-C6 172°; O1-S2-C10-N11 53°, 0.061
- 5: O1-S2-N4-C5 -178°; S2-N4-C5-C6 135°; O1-S2-C10-N11 -175°, 0.070